**Conformers of CC#Cc1cccc(/C=C/CN)c1, computed (gas phase, atoms numbered as in the SMILES, hydrogens last, ±0.4 kJ/mol)**

conformer,shape,energy above the lowest (kJ/mol)
1,C7-C8-C9-C10 -5°; C9-C10-C11-N12 124°; C10-C11-N12-H24 176°,0.0
2,C7-C8-C9-C10 10°; C9-C10-C11-N12 124°; C10-C11-N12-H24 176°,0.1
3,C7-C8-C9-C10 -169°; C9-C10-C11-N12 -124°; C10-C11-N12-H24 -177°,0.2
4,C7-C8-C9-C10 173°; C9-C10-C11-N12 -124°; C10-C11-N12-H24 66°,0.3
5,C7-C8-C9-C10 168°; C9-C10-C11-N12 -116°; C10-C11-N12-H24 -64°,0.5